Computed electron affinities of radicals (gas phase, 298.15 K, from a machine-learned potential, ±0.5 kcal/mol)

| radical | anion | electron affinity (kcal/mol) |
| --- | --- | --- |
| N#C[C]1CCCC(C(N)=O)N1 | N#C[C-]1CCCC(C(N)=O)N1 | 32.4 |
| [NH]Cc1nsnc1F | [NH-]Cc1nsnc1F | 34.3 |
| N#CC1CCCC(C(N)=O)[N]1 | N#CC1CCCC(C(N)=O)[N-]1 | 49.4 |
| N#CC1CCCC(C([NH])=O)N1 | N#CC1CCCC(C([NH-])=O)N1 | 78.4 |